Calculated bond strengths of [N-]=[N+]=CC(=O)O (gas phase, 298.15 K, from a machine-learned potential, ±1.8 kJ/mol)

bond,radicals formed,bond dissociation enthalpy (kJ/mol)
C-C,[CH]=[N+]=[N-] + O=[C]O,398
C-O,[N-]=[N+]=C[C]=O + [OH],445
C-H,[N-]=[N+]=[C]C(=O)O + [H],446
O-H,[N-]=[N+]=CC([O])=O + [H],465